# Computed bond lengths and angles (isolated molecules, atoms numbered as in the SMILES, hydrogens last)

## CC(C)c1ccc(N(C)C)[nH]1

bond: length (Å)
- C1-C2: 1.523
- C2-C3: 1.530
- C2-C4: 1.496
- C4:C5: 1.371
- C5:C6: 1.430
- C6:C7: 1.373
- C7-N8: 1.405
- N8-C9: 1.452
- N8-C10: 1.460
- C7:N11: 1.372
- N11:C4: 1.379
- C1-H12: 1.089
- C1-H13: 1.089
- C1-H14: 1.090
- C2-H15: 1.096
- C3-H16: 1.090
- C3-H17: 1.090
- C3-H18: 1.090
- C5-H19: 1.076
- C6-H20: 1.076
- C9-H21: 1.088
- C9-H22: 1.087
- C9-H23: 1.099
- C10-H24: 1.098
- C10-H25: 1.087
- C10-H26: 1.089
- N11-H27: 1.003

angle: value (degrees)
- C1-C2-C3: 110.3
- C1-C2-C4: 110.8
- C3-C2-C4: 111.5
- C2-C4-C5: 131.8
- C2-C4-N11: 121.3
- C5-C4-N11: 106.9
- C4-C5-C6: 108.2
- C5-C6-C7: 106.9
- C6-C7-N8: 132.7
- C6-C7-N11: 107.8
- N8-C7-N11: 119.5
- C7-N8-C9: 112.3
- C7-N8-C10: 113.0
- C9-N8-C10: 110.6

## CC(C)c1ccc(N)[nH]1

bond: length (Å)
- C1-C2: 1.530
- C2-C3: 1.522
- C2-C4: 1.497
- C4:C5: 1.376
- C5:C6: 1.426
- C6:C7: 1.372
- C7-N8: 1.415
- C7:N9: 1.371
- N9:C4: 1.373
- C1-H10: 1.090
- C1-H11: 1.090
- C1-H12: 1.090
- C2-H13: 1.096
- C3-H14: 1.091
- C3-H15: 1.089
- C3-H16: 1.089
- C5-H17: 1.076
- C6-H18: 1.076
- N8-H19: 1.010
- N8-H20: 1.009
- N9-H21: 1.004

angle: value (degrees)
- C1-C2-C3: 110.5
- C1-C2-C4: 111.3
- C3-C2-C4: 110.9
- C2-C4-C5: 131.7
- C2-C4-N9: 121.5
- C5-C4-N9: 106.8
- C4-C5-C6: 108.0
- C5-C6-C7: 107.2
- C6-C7-N8: 134.2
- C6-C7-N9: 107.5
- N8-C7-N9: 118.3
- C7-N9-C4: 110.6

## CC(C)c1ccc(OC(F)(F)F)[nH]1

bond: length (Å)
- C1-C2: 1.530
- C2-C3: 1.522
- C2-C4: 1.497
- C4:C5: 1.375
- C5:C6: 1.427
- C6:C7: 1.363
- C7-O8: 1.378
- O8-C9: 1.354
- C9-F10: 1.328
- C9-F11: 1.319
- C9-F12: 1.333
- C7:N13: 1.364
- N13:C4: 1.376
- C1-H14: 1.090
- C1-H15: 1.090
- C1-H16: 1.090
- C2-H17: 1.095
- C3-H18: 1.089
- C3-H19: 1.091
- C3-H20: 1.089
- C5-H21: 1.076
- C6-H22: 1.075
- N13-H23: 1.003

angle: value (degrees)
- C1-C2-C3: 110.6
- C1-C2-C4: 111.2
- C3-C2-C4: 110.8
- C2-C4-C5: 131.9
- C2-C4-N13: 121.1
- C5-C4-N13: 107.0
- C4-C5-C6: 108.5
- C5-C6-C7: 105.7
- C6-C7-O8: 131.3
- C6-C7-N13: 109.7
- O8-C7-N13: 118.9
- C7-O8-C9: 115.5
- O8-C9-F10: 112.5
- O8-C9-F11: 107.4

## CC(C)c1ccc(P(C)C)[nH]1

bond: length (Å)
- C1-C2: 1.529
- C2-C3: 1.529
- C2-C4: 1.496
- C4:C5: 1.379
- C5:C6: 1.418
- C6:C7: 1.381
- C7-P8: 1.804
- P8-C9: 1.837
- P8-C10: 1.837
- C7:N11: 1.380
- N11:C4: 1.366
- C1-H12: 1.089
- C1-H13: 1.092
- C1-H14: 1.090
- C2-H15: 1.092
- C3-H16: 1.090
- C3-H17: 1.089
- C3-H18: 1.092
- C5-H19: 1.077
- C6-H20: 1.077
- C9-H21: 1.090
- C9-H22: 1.090
- C9-H23: 1.088
- C10-H24: 1.090
- C10-H25: 1.090
- C10-H26: 1.088
- N11-H27: 1.004

angle: value (degrees)
- C1-C2-C3: 110.6
- C1-C2-C4: 111.7
- C3-C2-C4: 111.7
- C2-C4-C5: 130.7
- C2-C4-N11: 122.4
- C5-C4-N11: 106.9
- C4-C5-C6: 107.8
- C5-C6-C7: 107.8
- C6-C7-P8: 133.9
- C6-C7-N11: 106.4
- P8-C7-N11: 119.7
- C7-P8-C9: 100.6
- C7-P8-C10: 100.7
- C9-P8-C10: 98.9